# Acidities, calculated (gas phase, 298.15 K, from a machine-learned potential, ±1.9 kJ/mol)

## C=CCC=CN

{"ion_formed": "C=CCC=C[NH-]", "atom": "N", "deprotonation_enthalpy_kj_per_mol": 1558.9}

## CP(C)COC(=O)O

{"ion_formed": "CP(C)COC(=O)[O-]", "atom": "O", "deprotonation_enthalpy_kj_per_mol": 1399.2}

## CC1CC(O)OC1=O

{"ion_formed": "C[C-]1CC(O)OC1=O", "atom": "C", "deprotonation_enthalpy_kj_per_mol": 1524.3}

## CC(C)CNC(=O)CF

{"ion_formed": "CC(C)C[N-]C(=O)CF", "atom": "N", "deprotonation_enthalpy_kj_per_mol": 1491.9}
{"ion_formed": "CC(C)CNC(=O)[CH-]F", "atom": "C", "deprotonation_enthalpy_kj_per_mol": 1573.1}

## [N-]=[N+]=CCC(O)CF

{"ion_formed": "[N-]=[N+]=CCC([O-])CF", "atom": "O", "deprotonation_enthalpy_kj_per_mol": 1503.1}

## NCCCO[N+](=O)[O-]

{"ion_formed": "[NH-]CCCO[N+](=O)[O-]", "atom": "N", "deprotonation_enthalpy_kj_per_mol": 1609.4}

## OCC1CCCCN1

{"ion_formed": "[O-]CC1CCCCN1", "atom": "O", "deprotonation_enthalpy_kj_per_mol": 1557.9}
{"ion_formed": "OCC1CCCC[N-]1", "atom": "N", "deprotonation_enthalpy_kj_per_mol": 1597.3}